Geometry (computed, isolated molecules, Å, at the energy minimum)

O=C(O)[C@@H]1C[C@H]1/C=C\CCl, C7H9ClO2

19
O=C(O)[C@@H]1C[C@H]1/C=C\CCl C7H9ClO2
H 2.459 2.829 0.356
H -0.306 -0.620 1.967
O -2.785 -1.199 1.181
H -1.417 0.843 0.341
C 0.098 -0.604 0.966
C 0.213 0.948 -1.121
C -0.549 0.305 -0.022
H 1.851 1.981 -1.897
Cl 3.605 0.790 0.326
H -0.306 -1.726 -0.919
C 1.384 1.582 -1.006
H 1.156 -0.797 0.867
C -2.114 -1.675 0.300
C -0.783 -1.192 -0.112
O -2.519 -2.731 -0.434
H -0.240 0.896 -2.104
H 1.527 1.539 1.139
H -3.391 -2.972 -0.097
C 2.117 1.802 0.269

Rotational constants (GHz): 2.869, 0.445, 0.429

CN[C@@H]1CCS[C@@H](Cn2cnc(C)n2)CCN1, C11H21N5S

38
CN[C@@H]1CCS[C@@H](Cn2cnc(C)n2)CCN1 C11H21N5S
C -0.711 1.552 -3.600
H 0.684 5.019 -2.311
H -1.566 0.832 1.451
H 2.269 -3.341 0.675
N 0.281 0.962 -2.919
H 1.336 -0.092 -0.620
C -0.812 -0.012 -0.362
S 0.676 -2.386 -0.759
H -1.970 0.115 3.613
H -0.033 1.515 0.913
H -0.901 -2.595 3.865
H 1.537 4.780 -3.830
H -1.581 -0.785 -0.338
C 1.605 -2.486 0.796
C 0.760 -2.658 2.049
N 0.220 -0.278 1.883
H -2.863 -1.293 3.027
C 0.440 -0.422 -2.532
H 0.288 -3.644 2.047
H 0.486 0.192 2.737
H 1.370 -0.803 -2.947
C -0.316 -1.589 2.207
H -2.468 -1.127 4.750
H -1.205 0.797 -0.984
C 0.670 3.017 -3.025
C -0.584 0.580 1.027
H -1.115 -1.801 1.484
C 0.448 -0.590 -1.010
H 2.214 -1.589 0.866
H -1.546 1.004 -4.003
N -0.820 -1.630 3.572
N 1.182 1.897 -2.533
C -2.100 -0.958 3.741
H 1.423 -2.610 2.918
C 1.332 4.336 -2.858
H -0.390 -0.974 -2.977
H 2.265 4.216 -2.315
N -0.505 2.851 -3.695

Rotational constants (GHz): 0.778, 0.216, 0.190

COCCC(=O)O/N=C/c1cccs1, C9H11NO3S

25
COCCC(=O)O/N=C/c1cccs1 C9H11NO3S
S 1.809 0.633 -3.585
C -0.941 -1.164 0.427
C 0.961 1.789 -2.636
C 2.070 3.113 -4.188
H 0.755 -1.440 4.829
C -1.582 -2.056 2.651
O -0.596 -1.316 3.333
H 2.383 4.019 -4.682
C -2.029 -1.227 1.470
H -2.307 -0.226 1.789
H 3.139 1.603 -5.376
H -0.702 -2.426 5.081
H -2.428 -2.266 3.314
C 2.476 1.864 -4.567
O -0.919 0.087 -0.128
H 0.535 -2.949 3.914
H 0.755 3.939 -2.607
C 0.113 1.413 -1.526
H -0.405 2.199 -0.982
N -0.015 0.181 -1.208
O -0.225 -2.065 0.113
H -2.898 -1.689 0.998
H -1.169 -3.007 2.300
C 1.195 3.070 -3.074
C 0.026 -2.080 4.340

Rotational constants (GHz): 1.874, 0.198, 0.195